Calculated bond lengths and angles (gas phase, atoms numbered as in the SMILES, hydrogens last):

O=Cc1ncc([C@@H](O)N2CCCCC2)nn1

bond: length (Å)
O1=C2: 1.203
C2-C3: 1.500
C3:N4: 1.346
N4:C5: 1.314
C5:C6: 1.407
C6-C7: 1.513
C7-O8: 1.407
C7-N9: 1.441
N9-C10: 1.464
C10-C11: 1.519
C11-C12: 1.524
C12-C13: 1.523
C13-C14: 1.520
C6:N15: 1.318
N15:N16: 1.338
N16:C3: 1.323
C14-N9: 1.464

angle: value (degrees)
O1-C2-C3: 123.4
C2-C3-N4: 118.9
C2-C3-N16: 114.1
N4-C3-N16: 127.0
C3-N4-C5: 114.4
N4-C5-C6: 120.9
C5-C6-C7: 121.6
C5-C6-N15: 121.0
C7-C6-N15: 117.4
C6-C7-O8: 111.1
C6-C7-N9: 109.0
O8-C7-N9: 114.5
C7-N9-C10: 111.5
C7-N9-C14: 113.0

O=Cc1ncc(NO)c(S(=O)(=O)Nc2csnc2Cl)n1

bond: length (Å)
O1=C2: 1.204
C2-C3: 1.495
C3:N4: 1.335
N4:C5: 1.326
C5:C6: 1.404
C6-N7: 1.381
N7-O8: 1.411
C6:C9: 1.402
C9-S10: 1.786
S10=O11: 1.431
S10=O12: 1.419
S10-N13: 1.631
N13-C14: 1.409
C14:C15: 1.369
C15:S16: 1.699
S16:N17: 1.644
N17:C18: 1.306
C18-Cl19: 1.711
C9:N20: 1.321
N20:C3: 1.330
C18:C14: 1.425

angle: value (degrees)
O1-C2-C3: 123.8
C2-C3-N4: 115.8
C2-C3-N20: 118.7
N4-C3-N20: 125.5
C3-N4-C5: 117.4
N4-C5-C6: 122.4
C5-C6-N7: 122.6
C5-C6-C9: 114.7
N7-C6-C9: 122.7
C6-N7-O8: 112.5
C6-C9-S10: 123.0
C6-C9-N20: 123.3
S10-C9-N20: 113.7
C9-S10-O11: 106.4

O=Cc1ncc(NS(=O)(=O)c2ccncc2)cc1CO

bond: length (Å)
O1=C2: 1.213
C2-C3: 1.482
C3:N4: 1.340
N4:C5: 1.324
C5:C6: 1.396
C6-N7: 1.408
N7-S8: 1.656
S8=O9: 1.422
S8=O10: 1.422
S8-C11: 1.764
C11:C12: 1.388
C12:C13: 1.392
C13:N14: 1.334
N14:C15: 1.336
C15:C16: 1.389
C6:C17: 1.391
C17:C18: 1.388
C18-C19: 1.510
C19-O20: 1.411
C18:C3: 1.403
C16:C11: 1.389

angle: value (degrees)
O1-C2-C3: 125.2
C2-C3-N4: 112.6
C2-C3-C18: 124.0
N4-C3-C18: 123.3
C3-N4-C5: 118.4
N4-C5-C6: 122.9
C5-C6-N7: 119.1
C5-C6-C17: 118.5
N7-C6-C17: 122.4
C6-N7-S8: 122.4
N7-S8-O9: 104.4
N7-S8-O10: 107.6
N7-S8-C11: 104.2
O9-S8-O10: 122.7